Bonds broken and formed (computed, isolated molecules, 298.15 K, bond dissociation enthalpies in kJ/mol, machine-learned potential, ±1.9 kJ/mol)

C#CCSCN + ClCl → NCl + C#CCSCCl
Broken: N-C in C#CCSCN 337.0, Cl-Cl in ClCl 242.0
Formed: N-Cl in NCl 256.4, C-Cl in C#CCSCCl 322.9
ΔH = 579.0 - 579.3 = -0.3 kJ/mol

C=C(C)CSCCl + Cl → C=C(C)CCl + SCCl
Broken: C-S in C=C(C)CSCCl 269.3, Cl-H in Cl 431.1
Formed: C-Cl in C=C(C)CCl 298.4, S-H in SCCl 365.5
ΔH = 700.4 - 663.9 = 36.5 kJ/mol